# Calculated proton affinities of O=C(CO)NCc1ccncc1 (isolated molecules, 298.15 K, machine-learned potential, ±2 kJ/mol)

ion formed	atom	proton affinity (kJ/mol)
O=C(CO)NCc1cc[nH+]cc1	N	959.7
OCC(=[OH+])NCc1ccncc1	O	886.8